## Computed conformers of OB(O)[C@H]1C[C@H]1[C@@H]1CO1 (isolated molecules, atoms numbered as in the SMILES, hydrogens last, ±0.004 eV)

conformer: shape | ΔE (eV)
1: H10-O1-B2-O3 2°; O1-B2-O3-H11 -177°; O1-B2-C4-C5 -16°; C5-C6-C7-C8 -127° | 0.000
2: H10-O1-B2-O3 0°; O1-B2-O3-H11 -180°; O1-B2-C4-C5 -25°; C5-C6-C7-C8 -7° | 0.053
3: H10-O1-B2-O3 179°; O1-B2-O3-H11 178°; O1-B2-C4-C5 -105°; C5-C6-C7-C8 -142°; hydrogen bond O1-H···O9 2.02 Å | 0.083
4: H10-O1-B2-O3 0°; O1-B2-O3-H11 -174°; O1-B2-C4-C5 172°; C5-C6-C7-C8 -124° | 0.096